Proton affinities, calculated (gas phase, 298.15 K, ±2 kJ/mol):

COCC(C)(C)OC:

ion formed,atom,proton affinity (kJ/mol)
COCC(C)(C)[OH+]C,O,878
COC(C)(C)C[OH+]C,O,867

CC(=O)NCOC(=O)NCC(C)C:

ion formed,atom,proton affinity (kJ/mol)
CC(=[OH+])NCOC(=O)NCC(C)C,O,938
CC(=O)NCOC(=[OH+])NCC(C)C,O,937

COC(=O)C1CCCC(C#N)N1:

ion formed,atom,proton affinity (kJ/mol)
COC(=O)C1CCCC(C#N)[NH2+]1,N,900
COC(=[OH+])C1CCCC(C#N)N1,O,848
COC(=O)C1CCCC(C#[NH+])N1,N,830
C[OH+]C(=O)C1CCCC(C#N)N1,O,776

CCOc1cnc(C)c(F)c1S(C)(=O)=O:

ion formed,atom,proton affinity (kJ/mol)
CCOc1c[nH+]c(C)c(F)c1S(C)(=O)=O,N,914
CCOc1cnc(C)c(F)c1S(C)(=O)=[OH+],O,852
CC[OH+]c1cnc(C)c(F)c1S(C)(=O)=O,O,845

OCC(Cl)Nc1nonc1F:

ion formed,atom,proton affinity (kJ/mol)
OCC(Cl)Nc1[nH+]onc1F,N,834
OCC(Cl)[NH2+]c1nonc1F,N,790
OCC(Cl)Nc1no[nH+]c1F,N,779

FC(F)(F)C1CCCC(C2CC2)N1:

ion formed,atom,proton affinity (kJ/mol)
FC(F)(F)C1CCCC(C2CC2)[NH2+]1,N,931

CS(=O)(=O)c1cccc(NCC(=O)O)c1:

ion formed,atom,proton affinity (kJ/mol)
CS(=O)(=O)c1cccc([NH2+]CC(=O)O)c1,N,873
CS(=O)(=[OH+])c1cccc(NCC(=O)O)c1,O,849
CS(=O)(=O)c1cccc(NCC(O)=[OH+])c1,O,821

FC(F)C(NC1CCCC1)c1ncccc1CSc1ccccc1:

ion formed,atom,proton affinity (kJ/mol)
FC(F)C([NH2+]C1CCCC1)c1ncccc1CSc1ccccc1,N,995
FC(F)C(NC1CCCC1)c1[nH+]cccc1CSc1ccccc1,N,988
FC(F)C(NC1CCCC1)c1ncccc1C[SH+]c1ccccc1,S,869

COCC(=O)NCCN:

ion formed,atom,proton affinity (kJ/mol)
COCC(=O)NCC[NH3+],N,982

C#CC1CCC=C1CC#N:

ion formed,atom,proton affinity (kJ/mol)
C#CC1CCC=C1CC#[NH+],N,805

NC1CC(F)CO1:

ion formed,atom,proton affinity (kJ/mol)
[NH3+]C1CC(F)CO1,N,914

CCC(=O)Nc1cccc(C(C)C)c1:

ion formed,atom,proton affinity (kJ/mol)
CCC(=[OH+])Nc1cccc(C(C)C)c1,O,911